**Proton affinities, calculated (isolated molecules, 298.15 K, ±2 kJ/mol)**

CC#Cc1ccc(N)cc1

ion formed            atom  proton affinity (kJ/mol)
CC#Cc1ccc([NH3+])cc1  N     883

C=CCC=CC(=O)CCc1ccccc1

ion formed                  atom  proton affinity (kJ/mol)
C=CCC=CC(=[OH+])CCc1ccccc1  O     892

C=CCC(C#N)S(C)(=O)=O

ion formed                atom  proton affinity (kJ/mol)
C=CCC(C#N)S(C)(=O)=[OH+]  O     795
C=CCC(C#[NH+])S(C)(=O)=O  N     777

CSc1csc(C#N)n1

ion formed          atom  proton affinity (kJ/mol)
CSc1csc(C#N)[nH+]1  N     859
C[SH+]c1csc(C#N)n1  S     794
CSc1csc(C#[NH+])n1  N     792

c1[nH]nc2c1CCOC2

ion formed            atom  proton affinity (kJ/mol)
c1[nH][nH+]c2c1CCOC2  N     910
c1[nH]nc2c1CC[OH+]C2  O     821

CS(=O)(=O)C(N)Cc1ccc(C(F)(F)F)cc1

ion formed                              atom  proton affinity (kJ/mol)
CS(=O)(=O)C([NH3+])Cc1ccc(C(F)(F)F)cc1  N     875
CS(=O)(=[OH+])C(N)Cc1ccc(C(F)(F)F)cc1   O     828